**Tautomers (computed, isolated molecules, 298.15 K, ±0.7 kcal/mol)**

tautomer A: tautomer B | ΔH (A to B) (kcal/mol) | ΔG (A to B) (kcal/mol) | B at equilibrium (%)
CC(=O)OCC(=O)Nc1cccc(Cl)c1: C=C(O)OCC(=O)Nc1cccc(Cl)c1 | 25.7 | 25.8 | <1
CC(=O)OCC(=O)Nc1cccc(Cl)c1: C=C(O)OCC(O)=Nc1cccc(Cl)c1 | 38.2 | 39.0 | <1
CC(=O)OCC(=O)Nc1cccc(Cl)c1: CC(=O)OCC(O)=Nc1cccc(Cl)c1 | 12.3 | 12.4 | <1
CC(=O)OCC(=O)Nc1cccc(Cl)c1: C=C(O)OC=C(O)Nc1cccc(Cl)c1 | 50.6 | 50.7 | <1
CC(=O)OCC(=O)Nc1cccc(OC(C)=O)c1: CC(=O)OCC(O)=Nc1cccc(OC(C)=O)c1 | 10.9 | 11.0 | <1
CC(=O)OCC(=O)Nc1cccc(OC(C)=O)c1: C=C(O)Oc1cccc(NC(O)=COC(C)=O)c1 | 49.5 | 49.3 | <1
CC(=O)OCC(=O)Nc1cccc(OC(C)=O)c1: C=C(O)OCC(=O)Nc1cccc(OC(=C)O)c1 | 50.4 | 50.8 | <1
CC(=O)OCC(=O)Nc1cccc(OC(C)=O)c1: C=C(O)Oc1cccc(NC(=O)COC(C)=O)c1 | 26.1 | 26.8 | <1
CC(=O)OCC(=O)Nc1ccccc1: C=C(O)OCC(=O)Nc1ccccc1 | 25.4 | 25.9 | <1
CC(=O)OCC(=O)Nc1ccccc1: CC(=O)OC=C(O)Nc1ccccc1 | 25.3 | 24.6 | <1
CC(=O)OCC(=O)Nc1ccccc1: C=C(O)OCC(O)=Nc1ccccc1 | 38.7 | 39.2 | <1
CC(=O)OCC(=O)Nc1ccccc1: CC(=O)OCC(O)=Nc1ccccc1 | 12.1 | 11.9 | <1
CC(=O)Oc1cccc(NC(=O)CC#N)c1: C=C(O)Oc1cccc(NC(O)=CC#N)c1 | 40.2 | 40.9 | <1
CC(=O)Oc1cccc(NC(=O)CC#N)c1: CC(=O)Oc1cccc(N=C(O)CC#N)c1 | 12.0 | 12.1 | <1
CC(=O)Oc1cccc(NC(=O)CC#N)c1: C=C(O)Oc1cccc(N=C(O)CC#N)c1 | 37.4 | 38.2 | <1
CC(=O)Oc1cccc(NC(=O)CC#N)c1: C=C(O)Oc1cccc(NC(=O)CC#N)c1 | 24.5 | 25.0 | <1